# Computed proton affinity by substituent (isolated molecules, 298.15 K, ±1.8 kJ/mol)

{"substituent": "nitro", "molecule": "O=[N+]([O-])c1nc(S)cs1", "product": "O=[N+]([O-])c1[nH+]c(S)cs1", "proton_affinity_kj_per_mol": 834.8}
{"substituent": "cyano", "molecule": "N#Cc1nc(S)cs1", "product": "N#Cc1[nH+]c(S)cs1", "proton_affinity_kj_per_mol": 839.5}
{"substituent": "formyl", "molecule": "O=Cc1nc(S)cs1", "product": "O=Cc1[nH+]c(S)cs1", "proton_affinity_kj_per_mol": 870.0}
{"substituent": "chloro", "molecule": "Sc1csc(Cl)n1", "product": "Sc1csc(Cl)[nH+]1", "proton_affinity_kj_per_mol": 875.9}
{"substituent": "carboxy", "molecule": "O=C(O)c1nc(S)cs1", "product": "O=C(O)c1[nH+]c(S)cs1", "proton_affinity_kj_per_mol": 881.9}
{"substituent": "H", "molecule": "Sc1cscn1", "product": "Sc1csc[nH+]1", "proton_affinity_kj_per_mol": 891.6}
{"substituent": "mercapto", "molecule": "Sc1csc(S)n1", "product": "Sc1csc(S)[nH+]1", "proton_affinity_kj_per_mol": 898.1}
{"substituent": "methylthio", "molecule": "CSc1nc(S)cs1", "product": "CSc1[nH+]c(S)cs1", "proton_affinity_kj_per_mol": 918.1}
{"substituent": "ethyl", "molecule": "CCc1nc(S)cs1", "product": "CCc1[nH+]c(S)cs1", "proton_affinity_kj_per_mol": 921.5}
{"substituent": "phenyl", "molecule": "Sc1csc(-c2ccccc2)n1", "product": "Sc1csc(-c2ccccc2)[nH+]1", "proton_affinity_kj_per_mol": 926.2}
{"substituent": "tert-butyl", "molecule": "CC(C)(C)c1nc(S)cs1", "product": "CC(C)(C)c1[nH+]c(S)cs1", "proton_affinity_kj_per_mol": 931.9}
{"substituent": "aminomethyl", "molecule": "NCc1nc(S)cs1", "product": "NCc1[nH+]c(S)cs1", "proton_affinity_kj_per_mol": 939.0}